Geometry (computed, gas phase, Å, at the energy minimum)

COc1ccc([Si](C)(C)C)c(/C=N/O)c1O, C11H17NO3Si:

Rotational constants (GHz): 0.577, 0.353, 0.236

33
COc1ccc([Si](C)(C)C)c(/C=N/O)c1O C11H17NO3Si
C -2.886 0.045 -1.870
C 0.902 0.231 0.385
C -1.630 2.626 -0.925
H 3.039 0.502 1.528
H -2.749 -0.969 -2.245
H 4.047 3.089 0.108
H 1.459 -3.959 4.077
C 1.483 -0.561 1.385
Si -1.258 0.883 -1.498
C 0.803 -1.701 1.862
H 0.638 -4.280 2.533
O 2.679 -0.306 1.940
H -1.973 -1.518 -0.043
C -0.370 -0.098 -0.159
H -2.182 3.163 -1.699
H -0.966 -2.896 1.690
O 1.450 -2.394 2.827
H -3.412 0.614 -2.639
H -0.736 3.206 -0.695
H -0.015 -0.092 -3.402
H -3.532 0.001 -0.993
C 0.798 -3.545 3.324
N 2.749 1.768 0.334
C -0.260 0.922 -3.082
H -0.845 1.390 -3.876
C -1.004 -1.229 0.339
C 1.601 1.409 -0.111
H 0.675 1.475 -2.993
O 3.196 2.926 -0.306
C -0.433 -2.027 1.336
H -0.160 -3.290 3.780
H -2.249 2.603 -0.027
H 1.141 2.013 -0.886

C#CCCSSCS, C5H8S3:

Rotational constants (GHz): 1.399, 1.017, 0.723

16
C#CCCSSCS C5H8S3
C 0.092 -1.051 -1.212
H -2.034 -1.345 -1.365
H -1.259 -2.368 -0.148
C 1.186 -1.073 -0.245
C -0.030 2.148 0.384
H 0.713 1.575 -0.163
H 0.293 -1.772 -2.006
C 2.077 -1.077 0.567
H 2.865 -1.082 1.279
H -0.010 3.181 0.038
S -1.708 1.568 -0.028
S -1.768 -0.293 0.773
H 0.041 -0.068 -1.684
H 0.418 0.848 2.272
C -1.265 -1.373 -0.596
S 0.388 2.180 2.132

N#C[C@H]1CC[C@H]2CS[C@H](/N=N/c3ncnc4[nH]cnc34)[C@H]2C1, C14H15N7S:

Rotational constants (GHz): 0.509, 0.149, 0.141

37
N#C[C@H]1CC[C@H]2CS[C@H](/N=N/c3ncnc4[nH]cnc34)[C@H]2C1 C14H15N7S
C 0.424 -0.282 1.219
N 1.181 3.661 -3.590
H -1.980 -4.273 1.290
C -1.841 -0.899 2.048
C -1.342 -0.023 3.189
N 1.246 -3.720 0.254
H -0.626 -2.600 2.579
N 1.961 0.615 -0.160
N 0.279 1.991 -2.386
C -1.263 -1.330 -0.412
H -2.905 -0.701 1.880
S 0.465 0.062 2.999
H -2.277 -2.685 3.168
N 3.362 3.795 -2.531
H 1.264 4.381 -4.285
H -1.560 -0.443 4.169
H -1.569 -3.367 -1.005
H 5.036 3.530 -1.371
C -1.666 -2.391 2.313
C -2.061 -3.205 1.088
H -1.384 0.563 0.558
C -1.197 -2.838 -0.126
C 2.380 1.722 -0.953
H -3.102 -2.998 0.828
H -2.263 -1.131 -0.804
H -1.766 0.978 3.129
H 1.049 -1.147 1.001
C 0.176 -3.318 0.078
C 2.142 3.296 -2.686
C 0.102 2.843 -3.359
N 0.932 0.883 0.486
C 4.031 3.178 -1.557
H -0.795 2.922 -3.950
C 1.562 2.264 -1.941
N 3.614 2.167 -0.780
C -1.052 -0.446 0.817
H -0.558 -1.054 -1.198

N#C[C@H]1CC[C@H]2CS[C@@H](/N=N/c3ncnc4[nH]cnc34)[C@@H]2C1, C14H15N7S:

Rotational constants (GHz): 0.386, 0.167, 0.128

37
N#C[C@H]1CC[C@H]2CS[C@@H](/N=N/c3ncnc4[nH]cnc34)[C@@H]2C1 C14H15N7S
C -1.849 2.383 0.702
H 0.205 2.240 2.709
C -0.619 1.626 0.155
H -1.899 -2.339 -3.243
N -0.225 -1.526 -2.241
N 2.292 -0.312 -0.885
C -0.832 -2.296 -3.104
C -1.739 1.317 2.978
H -2.050 0.394 3.471
C 1.285 -2.769 -3.442
N -3.431 3.093 -1.263
H -3.549 1.996 1.988
H -0.508 -0.268 1.176
C 1.116 -1.814 -2.434
N 3.473 -1.774 -2.298
H -0.904 1.029 -0.712
N 0.016 -3.074 -3.854
N 1.617 -0.640 0.108
H 0.124 2.349 -0.184
H -0.233 -3.729 -4.573
H 0.768 0.734 4.523
H -1.915 2.127 3.688
C 0.547 0.306 3.547
H 0.009 -0.632 3.685
C -2.602 1.527 1.725
S 2.120 -0.005 2.687
C -0.028 0.714 1.233
H 4.457 -3.057 -3.569
C -0.242 1.243 2.645
H -2.840 0.569 1.258
C 1.468 0.464 1.055
H -1.520 3.300 1.198
N 2.437 -3.256 -3.884
C 3.482 -2.710 -3.261
H 2.000 1.340 0.681
C 2.298 -1.342 -1.870
C -2.729 2.791 -0.395

C1C[C@H]2CCN[C@H]3NCC[C@@]23C1, C10H18N2:

Rotational constants (GHz): 1.315, 1.059, 0.726

30
C1C[C@H]2CCN[C@H]3NCC[C@@]23C1 C10H18N2
C -0.326 -0.051 -1.520
H -3.160 0.039 -0.703
N -1.538 0.657 -1.900
H 0.485 0.181 -2.228
H -1.470 1.155 1.327
C 1.047 -0.505 0.561
H -1.662 -0.555 0.948
H 1.335 -2.238 -1.504
H -1.276 1.588 -2.199
H 0.058 -3.361 -1.027
H 2.268 -0.074 2.328
H 0.530 -0.034 2.600
C -2.338 0.749 -0.657
N -0.658 -1.468 -1.467
C 1.315 0.208 1.881
H 1.955 -0.398 -0.051
H 0.646 2.270 2.196
C 0.663 1.764 0.062
H -0.967 -1.768 -2.381
C 0.004 0.394 -0.101
C -1.400 0.414 0.531
H -2.766 1.747 -0.575
H 1.457 1.885 -0.678
H -0.036 2.592 -0.062
H 1.477 -2.594 0.911
C 0.394 -2.329 -0.939
H 2.253 2.159 1.515
C 1.262 1.709 1.494
H -0.221 -2.164 1.119
C 0.670 -1.971 0.519